Conformers (computed, gas phase, atoms numbered as in the SMILES, hydrogens last, ±0.004 eV)

**OB(O)[C@@H](c1ccccc1)c1ccc(Cl)cc1**

| conformer | shape | energy above the lowest (eV) |
| --- | --- | --- |
| 1 | H18-O1-B2-O3 1°; O1-B2-O3-H19 177°; O1-B2-C4-C5 74°; B2-C4-C5-C6 28°; B2-C4-C11-C12 -87° | 0.000 |
| 2 | H18-O1-B2-O3 178°; O1-B2-O3-H19 0°; O1-B2-C4-C5 15°; B2-C4-C5-C6 -128°; B2-C4-C11-C12 68° | 0.019 |
| 3 | H18-O1-B2-O3 176°; O1-B2-O3-H19 -178°; O1-B2-C4-C5 36°; B2-C4-C5-C6 -139°; B2-C4-C11-C12 77° | 0.035 |

**OB(O)[C@@H](c1ccccc1)c1cccs1**

| conformer | shape | energy above the lowest (eV) |
| --- | --- | --- |
| 1 | H16-O1-B2-O3 1°; O1-B2-O3-H17 180°; O1-B2-C4-C5 -177°; B2-C4-C5-C6 94°; B2-C4-C11-C12 -18° | 0.000 |
| 2 | H16-O1-B2-O3 -180°; O1-B2-O3-H17 0°; O1-B2-C4-C5 -144°; B2-C4-C5-C6 102°; B2-C4-C11-C12 -46° | 0.023 |
| 3 | H16-O1-B2-O3 -176°; O1-B2-O3-H17 178°; O1-B2-C4-C5 -163°; B2-C4-C5-C6 -79°; B2-C4-C11-C12 135° | 0.064 |